A distorted molecule, calculated positions (Å) and forces (eV/Å, ±0.009). Atoms in the order of the SMILES, hydrogens last

CC(=O)CC(O)(O)F

Energy above the relaxed shape: 2.180 eV

{"atoms": ["C", "C", "O", "C", "C", "O", "O", "F", "H", "H", "H", "H", "H", "H", "H"],
 "positions": [[1.956, -1.366, -0.241], [1.083, -0.173, -0.08], [1.428, 0.913, -0.595], [-0.258, -0.233, 0.484], [-1.381, 0.689, -0.138], [-1.051, 1.945, 0.081], [-2.553, 0.512, 0.44], [-1.482, 0.357, -1.414], [1.544, -2.071, -0.666], [3.004, -1.139, -0.407], [1.907, -1.826, 0.867], [-0.259, -0.065, 1.466], [-0.817, -1.186, 0.267], [-0.134, 2.163, -0.385], [-3.182, 1.21, 0.397]],
 "forces": [[3.413, 5.485, 8.626], [1.031, 2.657, -3.307], [-0.003, -1.299, 1.005], [-3.957, -2.501, -3.552], [2.498, -0.126, 1.71], [3.164, 4.154, -2.009], [-1.333, -3.021, 1.808], [0.093, -0.161, -2.415], [-3.838, -6.721, -5.181], [-0.316, 0.003, -0.545], [0.465, 0.861, -1.847], [0.006, 0.533, 4.008], [1.309, 0.011, 0.681], [-2.529, -1.033, 1.453], [-0.002, 1.158, -0.436]]}